Computed proton affinities (isolated molecules, 298.15 K, machine-learned potential, ±0.5 kcal/mol)

CCOC1CCCC(C(C)c2cnnc3ncccc23)C1:

ion formed: atom | proton affinity (kcal/mol)
CCOC1CCCC(C(C)c2cn[nH+]c3ncccc23)C1: N | 235.4
CCOC1CCCC(C(C)c2c[nH+]nc3ncccc23)C1: N | 230.5
CCOC1CCCC(C(C)c2cnnc3[nH+]cccc23)C1: N | 227.9
CC[OH+]C1CCCC(C(C)c2cnnc3ncccc23)C1: O | 200.9

Cc1c[nH]c(CN)n1:

Cc1c[nH]c(CN)[nH+]1: N | 236.4
Cc1c[nH]c(C[NH3+])n1: N | 223.7

COC(O)CCN:

COC(O)CC[NH3+]: N | 228.5

CC(=O)CNC(C(=O)O)C(C)(C)C:

CC(=O)C[NH2+]C(C(=O)O)C(C)(C)C: N | 227.5
CC(=O)CNC(C(O)=[OH+])C(C)(C)C: O | 212.5

CS(=O)c1ccc(CCO)[nH]1:

CS(=[OH+])c1ccc(CCO)[nH]1: O | 224.2
CS(=O)c1ccc(CC[OH2+])[nH]1: O | 194.7